**Conformers, computed (gas phase, atoms numbered as in the SMILES, hydrogens last, ±0.4 kJ/mol)**

CCCOC(=O)/C=C\c1ccc(F)cc1

{"conformer": "1", "shape": "C1-C2-C3-O4 65°; C2-C3-O4-C5 -176°; C3-O4-C5-O6 0°; O4-C5-C7-C8 180°; C7-C8-C9-C10 -179°", "energy_above_the_lowest_kj_per_mol": 0.00}
{"conformer": "2", "shape": "C1-C2-C3-O4 -176°; C2-C3-O4-C5 -83°; C3-O4-C5-O6 -1°; O4-C5-C7-C8 -179°; C7-C8-C9-C10 1°", "energy_above_the_lowest_kj_per_mol": 0.46}
{"conformer": "3", "shape": "C1-C2-C3-O4 63°; C2-C3-O4-C5 178°; C3-O4-C5-O6 -4°; O4-C5-C7-C8 -47°; C7-C8-C9-C10 -43°", "energy_above_the_lowest_kj_per_mol": 0.48}
{"conformer": "4", "shape": "C1-C2-C3-O4 -59°; C2-C3-O4-C5 -82°; C3-O4-C5-O6 -1°; O4-C5-C7-C8 -179°; C7-C8-C9-C10 -180°", "energy_above_the_lowest_kj_per_mol": 0.68}
{"conformer": "5", "shape": "C1-C2-C3-O4 179°; C2-C3-O4-C5 -176°; C3-O4-C5-O6 -5°; O4-C5-C7-C8 -35°; C7-C8-C9-C10 -41°", "energy_above_the_lowest_kj_per_mol": 4.08}

CC#Cn1nnc([P@](C)[C@H](/C=N/c2nc[nH]n2)C(=O)O)n1

{"conformer": "1", "shape": "N6-C7-P8-C9 167°; C7-P8-C10-C11 -166°; P8-C10-C11-N12 -102°; C11-N12-C13-N14 -1°; P8-C10-C18-O19 -76°; hydrogen bond O20-H···N12 1.75 Å", "energy_above_the_lowest_kj_per_mol": 0.00}
{"conformer": "2", "shape": "N6-C7-P8-C9 118°; C7-P8-C10-C11 -75°; P8-C10-C11-N12 -86°; C11-N12-C13-N14 0°; P8-C10-C18-O19 -90°; hydrogen bond O20-H···N12 1.76 Å", "energy_above_the_lowest_kj_per_mol": 4.41}
{"conformer": "3", "shape": "N6-C7-P8-C9 169°; C7-P8-C10-C11 -176°; P8-C10-C11-N12 -14°; C11-N12-C13-N14 -7°; P8-C10-C18-O19 -79°", "energy_above_the_lowest_kj_per_mol": 12.43}
{"conformer": "4", "shape": "N6-C7-P8-C9 146°; C7-P8-C10-C11 51°; P8-C10-C11-N12 98°; C11-N12-C13-N14 7°; P8-C10-C18-O19 -41°", "energy_above_the_lowest_kj_per_mol": 15.42}
{"conformer": "5", "shape": "N6-C7-P8-C9 139°; C7-P8-C10-C11 55°; P8-C10-C11-N12 100°; C11-N12-C13-N14 16°; P8-C10-C18-O19 -38°", "energy_above_the_lowest_kj_per_mol": 15.66}